# Computed geometry and vibrations of NCN1C[C@@]23CC[C@@](S)(C=O)C[C@@H]2C[C@H]13, C11H18N2OS (isolated molecules, Å, at the energy minimum)

33
NCN1C[C@@]23CC[C@@](S)(C=O)C[C@@H]2C[C@H]13
N 3.20 1.97 -2.32
C 3.09 1.48 -0.96
N 1.69 1.32 -0.64
C 0.98 0.18 -1.36
C 0.15 0.02 -0.04
C -1.04 0.97 -0.11
C -2.30 0.14 -0.43
C -2.33 -1.17 0.39
S -4.10 -1.53 0.71
C -1.88 -2.35 -0.45
O -1.19 -3.25 -0.05
C -1.51 -1.07 1.67
C -0.05 -0.81 1.29
C 0.76 0.37 2.01
C 1.39 0.53 0.59
H 4.16 1.98 -2.62
H 2.84 2.91 -2.38
H 3.51 2.15 -0.20
H 3.62 0.52 -0.91
H 0.46 0.47 -2.27
H 1.68 -0.64 -1.56
H -0.90 1.74 -0.86
H -1.20 1.48 0.84
H -2.33 -0.11 -1.49
H -3.19 0.73 -0.22
H -3.91 -2.70 1.33
H -2.27 -2.34 -1.49
H -1.60 -2.00 2.24
H -1.91 -0.26 2.28
H 0.54 -1.73 1.31
H 1.43 0.10 2.82
H 0.09 1.17 2.32
H 2.11 -0.30 0.57

Frequencies (harmonic, cm-1): 50, 85, 98, 103, 131, 173, 202, 237, 249, 262, 296, 312, 325, 337, 360, 378, 402, 435, 443, 500, 552, 580, 644, 666, 703, 741, 783, 824, 841, 854, 874, 885, 893, 919, 944, 957, 978, 1020, 1020, 1038, 1053, 1066, 1080, 1090, 1109, 1119, 1129, 1145, 1173, 1194, 1204, 1219, 1231, 1240, 1256, 1277, 1283, 1290, 1310, 1318, 1332, 1354, 1366, 1375, 1408, 1437, 1483, 1487, 1490, 1496, 1500, 1522, 1527, 1646, 1766, 2687, 2891, 2934, 2936, 3000, 3024, 3029, 3057, 3063, 3076, 3088, 3104, 3116, 3119, 3122, 3155, 3511, 3603
Zero-point energy: 739.2 kJ/mol
Entropy at 298.15 K (vibrations below 60 cm^-1 counted as 60): 495.7 J/(mol K)
Rotational constants (GHz): 1.243, 0.292, 0.287